**Geometry, computed (gas phase, Å, at the energy minimum)**

**O=C(CC(F)F)c1ccc(F)cc1, C9H7F3O**

Rotational constants (GHz): 2.388, 0.320, 0.293

20
O=C(CC(F)F)c1ccc(F)cc1
O -0.3541 -0.3223 2.2107
C -0.5577 -0.0858 1.0375
C -1.9476 0.2834 0.5567
C -2.8768 0.5740 1.7043
F -2.5650 1.7767 2.2491
F -4.1505 0.6696 1.2330
C 0.5359 -0.1774 0.0322
C 1.8240 -0.4739 0.4857
C 2.8788 -0.5802 -0.4048
C 2.6231 -0.3891 -1.7538
F 3.6376 -0.4909 -2.6204
C 1.3621 -0.0966 -2.2393
C 0.3153 0.0108 -1.3324
H -2.3523 -0.5466 -0.0253
H -1.9205 1.1590 -0.0915
H -2.8534 -0.1715 2.4935
H 1.9775 -0.6170 1.5451
H 3.8822 -0.8050 -0.0771
H 1.2142 0.0435 -3.2991
H -0.6729 0.2391 -1.7041

**O=C(CC1CC1)C(F)(F)F, C6H7F3O**

Rotational constants (GHz): 2.876, 0.702, 0.661

17
O=C(CC1CC1)C(F)(F)F
O -0.3568 1.5486 -1.4997
C -0.9475 0.6742 -0.9269
C -0.4909 -0.0127 0.3332
C 0.8951 0.3900 0.7391
C 1.6822 -0.5247 1.6309
C 2.0649 -0.3662 0.1842
C -2.3040 0.1866 -1.4850
F -2.6783 0.8652 -2.5511
F -3.2556 0.3047 -0.5512
F -2.2210 -1.1084 -1.8148
H -0.5558 -1.0927 0.1763
H -1.2261 0.2179 1.1099
H 1.0380 1.4511 0.8812
H 1.2186 -1.4539 1.9285
H 2.3220 -0.0785 2.3759
H 2.9602 0.1883 -0.0476
H 1.8549 -1.1895 -0.4830

**O=C(CC1CC1)c1ccc(F)cc1, C11H11FO**

Rotational constants (GHz): 2.570, 0.334, 0.305

24
O=C(CC1CC1)c1ccc(F)cc1
O 0.8751 1.2320 -1.3212
C 0.2413 0.4601 -0.6313
C 0.5595 -1.0223 -0.6144
C 1.7676 -1.3682 -1.4327
C 3.1205 -1.3061 -0.7933
C 2.5073 -2.6395 -1.1308
C -0.8877 0.9527 0.2155
C -1.1591 2.3231 0.2250
C -2.1966 2.8347 0.9871
C -2.9596 1.9534 1.7362
F -3.9666 2.4404 2.4738
C -2.7217 0.5918 1.7531
C -1.6752 0.0958 0.9850
H -0.3246 -1.5605 -0.9706
H 0.7064 -1.3379 0.4225
H 1.7197 -1.0658 -2.4684
H 3.1655 -1.0232 0.2485
H 3.9485 -0.9613 -1.3922
H 2.9242 -3.1942 -1.9568
H 2.1462 -3.2470 -0.3136
H -0.5407 2.9734 -0.3761
H -2.4224 3.8899 1.0103
H -3.3443 -0.0540 2.3537
H -1.4833 -0.9670 0.9909